**Deprotonation enthalpies, computed (gas phase, 298.15 K, machine-learned potential, ±0.02 eV)**

**CC(C)COC(=O)C(O)C(C)(C)C**

ion formed: atom | deprotonation enthalpy (eV)
CC(C)COC(=O)C([O-])C(C)(C)C: O | 15.809
CC(C)COC(=O)[C-](O)C(C)(C)C: C | 16.038

**[N-]=[N+]=CC(=O)CB(O)O**

[N-]=[N+]=CC(=O)[CH-]B(O)O: C | 14.843
[N-]=[N+]=CC(=O)CB([O-])O: O | 14.926

**CC(C)(CN)CC(N)=O**

CC(C)(CN)CC([NH-])=O: N | 15.463
CC(C)([CH-]C(N)=O)CN: C | 16.077

**NC(=O)CC(=O)Nc1cccc(S)c1**

NC(=O)CC(=O)Nc1cccc([S-])c1: S | 14.451
NC(=O)CC(=O)[N-]c1cccc(S)c1: N | 14.570
NC(=O)[CH-]C(=O)Nc1cccc(S)c1: C | 14.672
[NH-]C(=O)CC(=O)Nc1cccc(S)c1: N | 14.739

**C=CC(=O)CC#CC**

C=CC(=O)[CH-]C#CC: C | 15.140

**C=CC(Br)CCC(=O)O**

C=CC(Br)CCC(=O)[O-]: O | 14.702
C=CC(Br)C[CH-]C(=O)O: C | 15.556